## Calculated bond lengths and angles (isolated molecules, atoms numbered as in the SMILES, hydrogens last)

### CS(=O)(=O)/C(=N/O)n1ncc(C#N)n1

bond	length (Å)
C1-S2	1.759
S2=O3	1.427
S2=O4	1.427
S2-C5	1.805
C5=N6	1.275
N6-O7	1.359
C5-N8	1.409
N8:N9	1.330
N9:C10	1.323
C10:C11	1.405
C11-C12	1.423
C12#N13	1.157
C11:N14	1.332
N14:N8	1.333
C1-H15	1.084
C1-H16	1.084
C1-H17	1.089
O7-H18	0.978
C10-H19	1.074

angle	value (degrees)
C1-S2-O3	109.0
C1-S2-O4	109.0
C1-S2-C5	101.7
O3-S2-O4	121.2
O3-S2-C5	107.0
O4-S2-C5	107.2
S2-C5-N6	116.7
S2-C5-N8	115.7
N6-C5-N8	127.6
C5-N6-O7	121.1
C5-N8-N9	122.4
C5-N8-N14	122.0
N9-N8-N14	115.6
N8-N9-C10	103.8

### CS(=O)(=O)/C(=N\O)n1ncc(C#N)n1

bond	length (Å)
C1-S2	1.756
S2=O3	1.442
S2=O4	1.423
S2-C5	1.794
C5=N6	1.280
N6-O7	1.345
C5-N8	1.414
N8:N9	1.331
N9:C10	1.325
C10:C11	1.405
C11-C12	1.424
C12#N13	1.157
C11:N14	1.333
N14:N8	1.325
C1-H15	1.089
C1-H16	1.087
C1-H17	1.086
O7-H18	0.980
C10-H19	1.074

angle	value (degrees)
C1-S2-O3	108.2
C1-S2-O4	109.7
C1-S2-C5	104.3
O3-S2-O4	120.6
O3-S2-C5	104.4
O4-S2-C5	108.3
S2-C5-N6	128.8
S2-C5-N8	115.1
N6-C5-N8	116.0
C5-N6-O7	120.7
C5-N8-N9	123.0
C5-N8-N14	120.6
N9-N8-N14	116.4
N8-N9-C10	103.4

### CS(=O)(=O)/C(=N/c1ncnc(CCO)n1)n1nnc([N+](=O)[O-])n1

bond	length (Å)
C1-S2	1.758
S2=O3	1.425
S2=O4	1.427
S2-C5	1.816
C5=N6	1.255
N6-C7	1.411
C7:N8	1.325
N8:C9	1.331
C9:N10	1.331
N10:C11	1.335
C11-C12	1.497
C12-C13	1.523
C13-O14	1.420
C11:N15	1.336
C5-N16	1.420
N16:N17	1.341
N17:N18	1.297
N18:C19	1.350
C19-N20	1.450
N20=O21	1.216
N20-O22	1.219
C19:N23	1.311
N15:C7	1.324
N23:N16	1.328
C1-H24	1.085
C1-H25	1.084
C1-H26	1.089
C9-H27	1.081
C12-H28	1.092
C12-H29	1.089
C13-H30	1.087
C13-H31	1.091
O14-H32	0.960

angle	value (degrees)
C1-S2-O3	109.3
C1-S2-O4	109.6
C1-S2-C5	101.3
O3-S2-O4	121.7
O3-S2-C5	107.6
O4-S2-C5	105.4
S2-C5-N6	120.1
S2-C5-N16	114.3
N6-C5-N16	125.6
C5-N6-C7	121.0
N6-C7-N8	116.3
N6-C7-N15	116.3
N8-C7-N15	127.4
C7-N8-C9	112.8

### CS(=O)(=O)/C(=N\c1ncnc(CCO)n1)n1nnc([N+](=O)[O-])n1

bond	length (Å)
C1-S2	1.753
S2=O3	1.433
S2=O4	1.424
S2-C5	1.845
C5=N6	1.251
N6-C7	1.406
C7:N8	1.322
N8:C9	1.333
C9:N10	1.329
N10:C11	1.338
C11-C12	1.491
C12-C13	1.533
C13-O14	1.415
C11:N15	1.336
C5-N16	1.425
N16:N17	1.338
N17:N18	1.298
N18:C19	1.348
C19-N20	1.453
N20=O21	1.217
N20-O22	1.217
C19:N23	1.315
N15:C7	1.328
N23:N16	1.323
C1-H24	1.086
C1-H25	1.088
C1-H26	1.089
C9-H27	1.082
C12-H28	1.087
C12-H29	1.089
C13-H30	1.092
C13-H31	1.088
O14-H32	0.963

angle	value (degrees)
C1-S2-O3	109.4
C1-S2-O4	111.2
C1-S2-C5	103.3
O3-S2-O4	120.5
O3-S2-C5	105.0
O4-S2-C5	105.8
S2-C5-N6	128.1
S2-C5-N16	113.7
N6-C5-N16	118.0
C5-N6-C7	122.1
N6-C7-N8	116.3
N6-C7-N15	116.0
N8-C7-N15	127.6
C7-N8-C9	112.8

### CS(=O)(=O)C(=O)[C@@H]1C[C@@H]2NC[C@@H](C=O)C[C@H]2CS1

bond	length (Å)
C1-S2	1.761
S2=O3	1.434
S2=O4	1.436
S2-C5	1.840
C5=O6	1.198
C5-C7	1.505
C7-C8	1.534
C8-C9	1.522
C9-N10	1.458
N10-C11	1.455
C11-C12	1.527
C12-C13	1.504
C13=O14	1.207
C12-C15	1.519
C15-C16	1.527
C16-C17	1.522
C17-S18	1.806
S18-C7	1.811
C16-C9	1.527
C1-H19	1.088
C1-H20	1.085
C1-H21	1.085
C7-H22	1.094
C8-H23	1.091
C8-H24	1.093
C9-H25	1.106
N10-H26	1.012
C11-H27	1.090
C11-H28	1.101
C12-H29	1.097
C13-H30	1.107
C15-H31	1.091
C15-H32	1.094
C16-H33	1.094
C17-H34	1.090
C17-H35	1.092

angle	value (degrees)
C1-S2-O3	109.5
C1-S2-O4	109.3
C1-S2-C5	102.5
O3-S2-O4	119.9
O3-S2-C5	106.4
O4-S2-C5	107.9
S2-C5-O6	119.1
S2-C5-C7	113.6
O6-C5-C7	127.4
C5-C7-C8	109.8
C5-C7-S18	108.6
C8-C7-S18	111.9
C7-C8-C9	111.4
C8-C9-N10	108.4

### CS(=O)(=O)C(=O)[C@@H]1C[C@@H]2NC[C@H](C=O)C[C@H]2CS1

bond	length (Å)
C1-S2	1.761
S2=O3	1.435
S2=O4	1.434
S2-C5	1.838
C5=O6	1.199
C5-C7	1.505
C7-C8	1.535
C8-C9	1.522
C9-N10	1.460
N10-C11	1.454
C11-C12	1.538
C12-C13	1.507
C13=O14	1.207
C12-C15	1.524
C15-C16	1.530
C16-C17	1.522
C17-S18	1.805
S18-C7	1.811
C16-C9	1.531
C1-H19	1.085
C1-H20	1.085
C1-H21	1.088
C7-H22	1.094
C8-H23	1.093
C8-H24	1.091
C9-H25	1.099
N10-H26	1.015
C11-H27	1.092
C11-H28	1.091
C12-H29	1.097
C13-H30	1.108
C15-H31	1.094
C15-H32	1.091
C16-H33	1.094
C17-H34	1.093
C17-H35	1.091

angle	value (degrees)
C1-S2-O3	109.4
C1-S2-O4	109.4
C1-S2-C5	102.5
O3-S2-O4	120.0
O3-S2-C5	107.6
O4-S2-C5	106.5
S2-C5-O6	119.2
S2-C5-C7	113.5
O6-C5-C7	127.2
C5-C7-C8	109.7
C5-C7-S18	108.4
C8-C7-S18	112.3
C7-C8-C9	111.6
C8-C9-N10	108.4